Computed electron affinities of radicals (isolated molecules, 298.15 K, ±0.02 eV)

radical: anion | electron affinity (eV)
N#C[CH]CN(C=O)C[SiH3]: N#C[CH-]CN(C=O)C[SiH3] | 2.196